Electron affinities of radicals (calculated, gas phase, 298.15 K, machine-learned potential, ±2 kJ/mol)

radical,anion,electron affinity (kJ/mol)
[S]c1cnccc1Cc1ccccc1,[S-]c1cnccc1Cc1ccccc1,267